Molecules relaxed and distorted, calculated positions (Å). Atoms in the order of the SMILES, hydrogens last

# C#C[C@H](C)CC

Relaxed:
atom x y z
C1 1.213 -2.210 -0.628
C2 0.839 -1.066 -0.541
C3 0.393 0.322 -0.396
C4 1.561 1.217 0.017
C5 -0.764 0.424 0.604
C6 -1.999 -0.351 0.175
H7 1.548 -3.214 -0.709
H8 0.026 0.653 -1.372
H9 2.378 1.151 -0.698
H10 1.233 2.254 0.076
H11 1.938 0.917 0.993
H12 -0.414 0.067 1.574
H13 -1.009 1.482 0.723
H14 -1.769 -1.408 0.054
H15 -2.379 0.021 -0.778
H16 -2.795 -0.258 0.911

0.958 eV higher:
atom x y z
C1 1.213 -2.210 -0.628
C2 0.839 -1.066 -0.541
C3 0.393 0.322 -0.396
C4 1.397 1.231 0.159
C5 -0.764 0.424 0.604
C6 -1.999 -0.351 0.175
H7 1.548 -3.214 -0.709
H8 0.026 0.653 -1.372
H9 2.378 1.151 -0.698
H10 1.233 2.254 0.076
H11 1.938 0.917 0.993
H12 -0.414 0.067 1.574
H13 -1.009 1.482 0.723
H14 -1.769 -1.408 0.054
H15 -2.379 0.021 -0.778
H16 -2.795 -0.258 0.911

# FC(F)COCOC[C@H]1CO1

Relaxed:
atom x y z
F1 3.275 -0.733 2.235
C2 2.387 -0.942 1.230
F3 1.296 -1.538 1.774
C4 2.006 0.386 0.633
O5 1.246 0.112 -0.520
C6 0.568 1.240 -1.003
O7 -0.430 1.683 -0.130
C8 -1.666 0.996 -0.256
C9 -1.583 -0.487 -0.050
C10 -2.623 -1.341 -0.620
O11 -1.329 -1.266 -1.221
H12 2.824 -1.630 0.509
H13 1.433 0.946 1.372
H14 2.918 0.938 0.383
H15 0.151 0.941 -1.963
H16 1.259 2.078 -1.115
H17 -2.098 1.183 -1.244
H18 -2.314 1.436 0.501
H19 -1.050 -0.826 0.830
H20 -3.421 -0.892 -1.199
H21 -2.853 -2.285 -0.145

1.025 eV higher:
atom x y z
F1 3.246 -0.718 2.195
C2 2.413 -0.902 1.211
F3 1.319 -1.544 1.765
C4 1.960 0.357 0.621
O5 1.276 0.076 -0.492
C6 0.581 1.287 -1.014
O7 -0.452 1.648 -0.107
C8 -1.674 0.941 -0.227
C9 -1.612 -0.430 -0.070
C10 -2.599 -1.302 -0.549
O11 -1.384 -1.256 -1.231
H12 2.776 -1.632 0.521
H13 1.392 0.890 1.417
H14 2.876 0.946 0.402
H15 0.118 0.949 -1.963
H16 1.203 2.117 -1.177
H17 -2.105 1.195 -1.233
H18 -2.399 1.424 0.483
H19 -1.082 -0.828 0.815
H20 -3.378 -0.952 -1.210
H21 -2.801 -2.267 -0.192

# O[C@H](/C=C/c1ccncc1)c1ccccc1

1.428 eV higher:
atom x y z
O1 2.008 -1.515 -0.640
C2 0.595 -1.502 -0.779
C3 0.140 -0.082 -0.915
C4 0.952 0.976 -0.859
C5 0.524 2.373 -0.982
C6 -0.649 2.928 -0.935
C7 -1.114 4.130 -1.041
N8 -0.205 5.088 -1.256
C9 1.067 4.693 -1.325
C10 1.475 3.371 -1.194
C11 -0.088 -2.175 0.392
C12 -0.943 -3.254 0.192
C13 -1.564 -3.871 1.275
C14 -1.326 -3.415 2.565
C15 -0.468 -2.336 2.771
C16 0.146 -1.718 1.691
H17 2.265 -2.405 -0.393
H18 0.307 -2.041 -1.690
H19 -0.927 0.038 -1.063
H20 2.014 0.805 -0.739
H21 -1.603 2.078 -0.706
H22 -2.143 4.460 -0.977
H23 1.799 5.472 -1.494
H24 2.524 3.119 -1.261
H25 -1.123 -3.614 -0.813
H26 -2.227 -4.710 1.110
H27 -1.804 -3.894 3.407
H28 -0.282 -1.979 3.774
H29 0.808 -0.876 1.842

Relaxed:
atom x y z
O1 2.008 -1.515 -0.640
C2 0.595 -1.502 -0.779
C3 0.140 -0.082 -0.915
C4 0.952 0.976 -0.859
C5 0.524 2.373 -0.982
C6 -0.808 2.786 -0.897
C7 -1.114 4.130 -1.041
N8 -0.205 5.088 -1.256
C9 1.067 4.693 -1.325
C10 1.475 3.371 -1.194
C11 -0.088 -2.175 0.392
C12 -0.943 -3.254 0.192
C13 -1.564 -3.871 1.275
C14 -1.326 -3.415 2.565
C15 -0.468 -2.336 2.771
C16 0.146 -1.718 1.691
H17 2.265 -2.405 -0.393
H18 0.307 -2.041 -1.690
H19 -0.927 0.038 -1.063
H20 2.014 0.805 -0.739
H21 -1.603 2.078 -0.706
H22 -2.143 4.460 -0.977
H23 1.799 5.472 -1.494
H24 2.524 3.119 -1.261
H25 -1.123 -3.614 -0.813
H26 -2.227 -4.710 1.110
H27 -1.804 -3.894 3.407
H28 -0.282 -1.979 3.774
H29 0.808 -0.876 1.842

# COc1ccc(CC(=O)/C=C(\O)C(F)F)cc1

0.681 eV higher:
atom x y z
C1 3.237 -1.542 -3.282
O2 3.384 -0.895 -2.033
C3 2.310 -0.206 -1.567
C4 1.072 -0.163 -2.343
C5 0.059 0.636 -1.654
C6 0.221 1.281 -0.437
C7 -0.897 2.071 0.196
C8 -1.358 1.430 1.484
O9 -1.258 2.036 2.555
C10 -1.910 0.088 1.418
C11 -2.360 -0.503 2.547
O12 -2.319 0.040 3.755
C13 -2.982 -1.873 2.581
F14 -2.803 -2.511 1.403
F15 -4.316 -1.753 2.783
C16 1.454 1.166 0.216
C17 2.487 0.435 -0.338
H18 2.447 -2.293 -3.248
H19 3.019 -0.822 -4.073
H20 4.187 -2.024 -3.483
H21 0.929 -0.589 -3.180
H22 -0.886 0.711 -2.178
H23 -1.746 2.116 -0.488
H24 -0.586 3.087 0.430
H25 -1.964 -0.439 0.480
H26 -1.914 0.935 3.628
H27 -2.568 -2.482 3.383
H28 1.601 1.660 1.168
H29 3.441 0.346 0.159

Relaxed:
atom x y z
C1 3.237 -1.542 -3.282
O2 3.384 -0.895 -2.033
C3 2.310 -0.206 -1.567
C4 1.092 -0.105 -2.230
C5 0.059 0.636 -1.654
C6 0.221 1.281 -0.437
C7 -0.897 2.071 0.196
C8 -1.358 1.430 1.484
O9 -1.258 2.036 2.555
C10 -1.910 0.088 1.418
C11 -2.360 -0.503 2.547
O12 -2.319 0.040 3.755
C13 -2.982 -1.873 2.581
F14 -2.803 -2.511 1.403
F15 -4.316 -1.753 2.783
C16 1.454 1.166 0.216
C17 2.487 0.435 -0.338
H18 2.447 -2.293 -3.248
H19 3.019 -0.822 -4.073
H20 4.187 -2.024 -3.483
H21 0.929 -0.589 -3.180
H22 -0.886 0.711 -2.178
H23 -1.746 2.116 -0.488
H24 -0.586 3.087 0.430
H25 -1.964 -0.439 0.480
H26 -1.914 0.935 3.628
H27 -2.568 -2.482 3.383
H28 1.601 1.660 1.168
H29 3.441 0.346 0.159

# C=C/C=C/C=N/C=C

Relaxed:
atom x y z
C1 1.613 -3.744 0.465
C2 1.629 -2.413 0.624
C3 0.574 -1.545 0.145
C4 0.578 -0.207 0.295
C5 -0.492 0.627 -0.200
N6 -0.476 1.901 -0.047
C7 -1.564 2.603 -0.570
C8 -1.645 3.932 -0.459
H9 0.790 -4.234 -0.038
H10 2.416 -4.365 0.832
H11 2.461 -1.941 1.131
H12 -0.260 -2.018 -0.365
H13 1.394 0.296 0.799
H14 -1.319 0.124 -0.714
H15 -2.344 2.034 -1.073
H16 -0.865 4.485 0.042
H17 -2.488 4.468 -0.867

0.148 eV higher:
atom x y z
C1 1.613 -3.744 0.465
C2 1.629 -2.413 0.624
C3 0.574 -1.545 0.145
C4 0.578 -0.207 0.295
C5 -0.492 0.627 -0.200
N6 -0.476 1.901 -0.047
C7 -1.564 2.603 -0.570
C8 -1.645 3.932 -0.459
H9 0.790 -4.234 -0.038
H10 2.416 -4.365 0.832
H11 2.461 -1.941 1.131
H12 -0.194 -1.980 -0.325
H13 1.394 0.296 0.799
H14 -1.319 0.124 -0.714
H15 -2.344 2.034 -1.073
H16 -0.865 4.485 0.042
H17 -2.488 4.468 -0.867

# COC(CC1CC1)(OC)C1CC1

5.636 eV higher:
atom x y z
C1 2.159 -0.770 1.614
O2 0.794 -0.949 1.159
C3 0.424 -0.329 -0.165
C4 -1.106 -0.612 -0.179
C5 -1.832 0.121 0.866
C6 -2.481 1.403 0.743
C7 -3.448 0.243 0.895
O8 1.171 -0.919 -1.162
C9 0.994 -2.333 -1.409
C10 0.895 1.139 -0.099
C11 2.034 1.579 -0.744
C12 0.665 1.878 -1.414
H13 2.614 -1.439 2.285
H14 2.362 0.059 1.685
H15 2.856 -1.161 0.687
H16 -1.127 -1.675 -0.113
H17 -1.378 -0.250 -1.096
H18 -1.565 -0.205 1.930
H19 -2.247 1.924 -0.147
H20 -2.469 2.105 1.608
H21 -3.989 -0.014 1.674
H22 -3.593 -0.165 -0.222
H23 1.658 -2.612 -2.048
H24 -0.199 -2.596 -1.930
H25 1.108 -2.961 -0.391
H26 0.404 1.634 0.755
H27 2.662 0.865 -1.215
H28 2.529 2.315 -0.227
H29 0.237 2.742 -1.242
H30 0.503 1.295 -2.277

Relaxed:
atom x y z
C1 2.215 -0.847 1.463
O2 0.844 -1.021 1.147
C3 0.425 -0.402 -0.053
C4 -1.075 -0.675 -0.129
C5 -1.878 0.010 0.945
C6 -2.446 1.379 0.698
C7 -3.356 0.181 0.742
O8 1.111 -0.944 -1.162
C9 0.930 -2.332 -1.375
C10 0.729 1.079 -0.055
C11 1.986 1.628 -0.665
C12 0.661 1.858 -1.336
H13 2.423 -1.515 2.294
H14 2.429 0.181 1.763
H15 2.851 -1.109 0.617
H16 -1.227 -1.753 -0.056
H17 -1.424 -0.352 -1.113
H18 -1.556 -0.202 1.954
H19 -2.254 1.826 -0.266
H20 -2.484 2.075 1.523
H21 -4.005 0.067 1.596
H22 -3.771 -0.164 -0.194
H23 1.712 -2.640 -2.065
H24 -0.040 -2.549 -1.823
H25 1.030 -2.891 -0.444
H26 0.359 1.579 0.829
H27 2.654 0.924 -1.136
H28 2.455 2.462 -0.165
H29 0.230 2.847 -1.300
H30 0.472 1.296 -2.239